Reaction energies (calculated, isolated molecules, 298.15 K, machine-learned potential, ±0.03 eV):

| reaction | heat of reaction (eV) |
| --- | --- |
| CN=C1CCC(OC)CC1[N+](=O)[O-] + O (water) -> COC1CCC(=O)C([N+](=O)[O-])C1 + CN (methylamine) | 0.138 |
| COC1(Cl)CCC(=O)C([N+](=O)[O-])C1 + Cl (hydrogen chloride) -> COC1CCC(=O)C([N+](=O)[O-])C1 + ClCl (chlorine) | 1.442 |
| COC1CCC(O)C([N+](=O)[O-])C1 -> COC1CCC(=O)C([N+](=O)[O-])C1 + [H][H] (hydrogen) | 0.885 |
| COC1CCC(=NO)C([N+](=O)[O-])C1 + O (water) -> COC1CCC(=O)C([N+](=O)[O-])C1 + NO (hydroxylamine) | 0.575 |
| COC1CCC(=O)C(N)C1 + 2 O (water) -> COC1CCC(=O)C([N+](=O)[O-])C1 + 3 [H][H] (hydrogen) | 4.663 |
| COC1CCC(O)(C#N)C([N+](=O)[O-])C1 -> COC1CCC(=O)C([N+](=O)[O-])C1 + C#N (hydrogen cyanide) | 0.575 |
| COC1CC([N+](=O)[O-])C(=O)CC1Cl + Cl (hydrogen chloride) -> COC1CCC(=O)C([N+](=O)[O-])C1 + ClCl (chlorine) | 1.249 |
| COC1CCC(O)(O)C([N+](=O)[O-])C1 -> COC1CCC(=O)C([N+](=O)[O-])C1 + O (water) | 0.442 |
| COC1CCC(=O)C(c2cccc(Cl)c2)C1 + Cl (hydrogen chloride) -> COC1CCC(=O)C(c2ccccc2)C1 + ClCl (chlorine) | 1.289 |
| COC1CCC(=NO)C(c2ccccc2)C1 + O (water) -> COC1CCC(=O)C(c2ccccc2)C1 + NO (hydroxylamine) | 0.412 |
| CN=C1CCC(OC)CC1c1ccccc1 + O (water) -> COC1CCC(=O)C(c2ccccc2)C1 + CN (methylamine) | -0.019 |
| COC1CCC(=O)C(c2ccc([N+](=O)[O-])cc2)C1 + O (water) -> COC1CCC(=O)C(c2ccccc2)C1 + O[N+](=O)[O-] (nitric acid) | 1.351 |
| COC1(Cl)CCC(=O)C(c2ccccc2)C1 + Cl (hydrogen chloride) -> COC1CCC(=O)C(c2ccccc2)C1 + ClCl (chlorine) | 1.503 |
| COC1CCC(=O)C(c2cccc([N+](=O)[O-])c2)C1 + O (water) -> COC1CCC(=O)C(c2ccccc2)C1 + O[N+](=O)[O-] (nitric acid) | 1.304 |
| COC1CCC(O)C(c2ccccc2)C1 -> COC1CCC(=O)C(c2ccccc2)C1 + [H][H] (hydrogen) | 0.739 |
| COC1CCC(O)(O)C(c2ccccc2)C1 -> COC1CCC(=O)C(c2ccccc2)C1 + O (water) | 0.353 |
| COC1CCCCC1(O)C#N -> COC1CCCCC1=O + C#N (hydrogen cyanide) | 0.659 |
| CN=C1CCCCC1OC + O (water) -> COC1CCCCC1=O + CN (methylamine) | 0.017 |
| COC1CCCCC1(O)OC -> COC1CCCCC1=O + CO (methanol) | 0.488 |
| COC1CCCCC1(O)O -> COC1CCCCC1=O + O (water) | 0.407 |
| COC1CCC(Cl)CC1=O + Cl (hydrogen chloride) -> COC1CCCCC1=O + ClCl (chlorine) | 1.341 |
| COC1C(=O)CCCC1Cl + Cl (hydrogen chloride) -> COC1CCCCC1=O + ClCl (chlorine) | 1.299 |
| COC1CCCCC1O -> COC1CCCCC1=O + [H][H] (hydrogen) | 0.790 |
| COC1CCCCC1=NO + O (water) -> COC1CCCCC1=O + NO (hydroxylamine) | 0.421 |